**Geometry, calculated (gas phase, Å, at the energy minimum)**

O=[N+]([O-])C/C=C\OC(F)(F)F, C4H4F3NO3:

15
O=[N+]([O-])C/C=C\OC(F)(F)F C4H4F3NO3
O 1.375 -0.068 -0.121
F 2.961 -1.468 -0.806
N -2.326 1.202 0.743
H -1.707 -1.280 -0.344
F 2.344 0.115 -2.113
H -0.328 0.973 1.293
C 0.299 -0.823 -0.551
H 0.505 -1.540 -1.330
H -1.472 -0.182 2.012
C -1.164 0.315 1.093
O -2.223 2.385 1.016
F 3.422 0.576 -0.306
C 2.513 -0.213 -0.835
O -3.303 0.670 0.243
C -0.895 -0.662 0.004

Rotational constants (GHz): 2.702, 0.445, 0.421

O=[N+]([O-])C/C=C/c1ccncc1, C8H8N2O2:

20
O=[N+]([O-])C/C=C/c1ccncc1 C8H8N2O2
C -0.228 1.079 -2.637
H -1.479 0.114 -1.112
H -0.946 1.861 -2.880
H 1.920 -0.194 3.983
H 0.786 1.442 -2.752
N 0.073 -1.029 3.649
C -0.885 -1.234 2.738
H -1.749 -1.790 3.078
C 1.148 -0.353 3.242
C -0.482 0.494 -1.291
C 0.303 -0.072 1.008
H -1.633 -1.007 0.750
O 0.497 -0.164 -4.474
C 0.467 0.455 -0.351
C -0.820 -0.787 1.428
O -1.509 -0.525 -3.727
H 2.207 0.677 1.685
H 1.447 0.858 -0.582
C 1.309 0.136 1.951
N -0.426 0.039 -3.705

Rotational constants (GHz): 3.015, 0.358, 0.333

O=[N+]([O-])C/C=C\c1ccncc1, C8H8N2O2:

20
O=[N+]([O-])C/C=C\c1ccncc1 C8H8N2O2
C 1.546 -1.472 -0.520
C -2.013 0.344 1.085
H 0.043 -2.461 -1.770
H 1.593 -0.743 0.280
O 2.914 -1.819 -2.367
H -2.788 -0.410 1.115
H 0.581 3.104 1.113
N -1.146 2.400 1.974
C -0.003 1.258 0.189
C -0.146 2.302 1.096
N 2.456 -0.980 -1.610
C -2.060 1.426 1.952
C -0.900 -0.911 -0.739
H -2.872 1.519 2.661
C -0.951 0.235 0.185
H 0.819 1.261 -0.513
H -1.853 -1.206 -1.163
H 1.964 -2.427 -0.212
C 0.168 -1.644 -1.072
O 2.648 0.224 -1.685

Rotational constants (GHz): 2.321, 0.504, 0.431

O=[N+]([O-])c1ccc(/C=C\CBr)cc1, C9H8BrNO2:

21
O=[N+]([O-])c1ccc(/C=C\CBr)cc1 C9H8BrNO2
C 0.504 1.625 0.046
C 1.315 0.422 -1.842
H -1.663 1.726 1.670
N 2.224 0.331 -2.990
O 2.998 1.260 -3.174
C -1.180 -1.639 2.344
H 0.399 -1.457 -2.279
C 1.370 1.547 -1.033
C 0.422 -0.611 -1.611
C -1.290 0.724 1.488
H -0.298 -1.793 1.733
H -1.010 -2.007 3.350
O 2.153 -0.667 -3.691
H 2.074 2.333 -1.256
Br -2.551 -2.840 1.614
C -0.434 -0.522 -0.521
H -1.159 -1.305 -0.352
C -1.660 -0.237 2.346
H 0.527 2.496 0.686
H -2.347 0.026 3.140
C -0.394 0.589 0.329

Rotational constants (GHz): 1.363, 0.230, 0.200

O=[N+]([O-])c1ccc(/C=C/CC(F)F)cc1, C10H9F2NO2:

24
O=[N+]([O-])c1ccc(/C=C/CC(F)F)cc1 C10H9F2NO2
C -0.078 -0.523 0.362
F 3.780 3.079 -2.540
H 2.400 1.710 -2.955
O -3.478 -3.641 2.088
C -1.337 0.060 0.168
C 2.611 2.025 -0.799
C 2.592 2.500 -2.230
C -2.492 -0.592 0.564
O -4.670 -1.972 1.390
H 0.954 -2.252 1.103
C 1.305 1.415 -0.403
H -1.419 1.026 -0.310
H 2.059 -0.488 0.002
H -1.117 -3.430 1.820
H -3.467 -0.156 0.417
F 1.631 3.452 -2.390
H 3.423 1.306 -0.693
N -3.603 -2.538 1.577
C -2.382 -1.842 1.158
C -1.158 -2.456 1.360
H 0.444 2.071 -0.427
H 2.840 2.895 -0.181
C -0.011 -1.788 0.955
C 1.171 0.136 -0.035

Rotational constants (GHz): 2.265, 0.176, 0.166

O=[N+]([O-])c1ccc(/C=C\CCCl)cc1, C10H10ClNO2:

24
O=[N+]([O-])c1ccc(/C=C\CCCl)cc1 C10H10ClNO2
H 1.566 0.804 0.938
C -2.211 -1.791 0.198
H -2.411 1.580 0.533
C -2.706 -0.535 0.515
C -0.708 0.516 -0.256
H 3.187 0.152 1.111
H 4.071 1.805 -0.510
H -2.815 -2.665 0.379
H -0.141 1.410 -0.468
C 3.136 1.954 0.023
C -0.942 -1.879 -0.352
H 3.315 2.570 0.899
H -0.540 -2.850 -0.608
H 3.212 -0.528 -1.311
O -4.471 0.691 1.346
N -4.049 -0.428 1.094
C 2.498 0.630 0.406
C -0.165 -0.735 -0.568
Cl 2.085 2.910 -1.063
C 2.309 -0.290 -0.758
H 1.247 -1.592 -1.975
C 1.178 -0.887 -1.155
O -4.666 -1.465 1.291
C -1.979 0.623 0.290

Rotational constants (GHz): 1.293, 0.269, 0.234